Vibrations (computed, gas phase, harmonic):

[C-]#[N+]CN, C2H4N2:

Harmonic vibrations (cm^-1): 181, 223, 372, 509, 831, 922, 923, 1154, 1258, 1403, 1404, 1508, 1679, 2174, 3097, 3148, 3527, 3614
Zero-point energy: 167.0 kJ/mol
Entropy at 298.15 K (vibrations below 60 cm^-1 counted as 60): 285.1 J/(mol K)
Rotational constants (GHz): 31.038, 5.175, 4.674

CO[C@H]1NCCC[C@H]1Oc1nnns1, C7H12N4O2S:

Harmonic vibrations (cm^-1): 35, 47, 79, 92, 136, 188, 197, 226, 266, 274, 307, 337, 363, 440, 491, 555, 572, 594, 631, 659, 666, 702, 730, 794, 833, 890, 908, 933, 948, 984, 1001, 1053, 1076, 1101, 1118, 1135, 1164, 1183, 1187, 1196, 1225, 1249, 1272, 1302, 1323, 1337, 1351, 1377, 1385, 1389, 1410, 1434, 1479, 1488, 1498, 1502, 1503, 1514, 1520, 1521, 2992, 2999, 3046, 3055, 3058, 3059, 3094, 3096, 3099, 3115, 3144, 3570
Zero-point energy: 547.2 kJ/mol
Entropy at 298.15 K (vibrations below 60 cm^-1 counted as 60): 473.9 J/(mol K)
Rotational constants (GHz): 1.272, 0.361, 0.336

CO[C@H]1NCCC[C@@H]1Oc1nnns1, C7H12N4O2S:

Harmonic vibrations (cm^-1): 41, 49, 84, 88, 128, 159, 201, 205, 258, 271, 311, 340, 366, 454, 499, 550, 566, 592, 604, 661, 693, 716, 745, 800, 839, 878, 895, 917, 934, 969, 1004, 1033, 1069, 1088, 1104, 1131, 1144, 1186, 1187, 1211, 1236, 1241, 1266, 1308, 1320, 1336, 1363, 1369, 1388, 1397, 1404, 1428, 1470, 1485, 1488, 1494, 1499, 1502, 1516, 1524, 3005, 3017, 3035, 3049, 3057, 3088, 3098, 3105, 3112, 3116, 3152, 3542
Zero-point energy: 546.6 kJ/mol
Entropy at 298.15 K (vibrations below 60 cm^-1 counted as 60): 476.4 J/(mol K)
Rotational constants (GHz): 1.412, 0.326, 0.314

C[C@H]1C[C@@H](P(C)C)N[C@H]1/C(Cc1ncon1)=N/O, C11H19N4O2P:

Harmonic vibrations (cm^-1): 24, 32, 41, 46, 62, 95, 97, 140, 164, 184, 194, 216, 230, 243, 248, 256, 282, 313, 321, 353, 371, 395, 404, 426, 458, 513, 599, 608, 622, 647, 685, 696, 726, 755, 790, 808, 832, 854, 871, 892, 907, 909, 913, 924, 946, 961, 963, 971, 978, 997, 1011, 1049, 1098, 1106, 1144, 1152, 1156, 1213, 1222, 1247, 1258, 1280, 1296, 1306, 1312, 1320, 1329, 1342, 1353, 1356, 1381, 1410, 1416, 1427, 1436, 1455, 1464, 1470, 1482, 1489, 1493, 1504, 1508, 1529, 1604, 1710, 2932, 3024, 3027, 3032, 3035, 3038, 3049, 3069, 3107, 3110, 3112, 3117, 3121, 3121, 3122, 3127, 3275, 3572, 3846
Zero-point energy: 802.3 kJ/mol
Entropy at 298.15 K (vibrations below 60 cm^-1 counted as 60): 590.1 J/(mol K)
Rotational constants (GHz): 0.448, 0.339, 0.227

C=C[C@H](S/C=C/OC)P(C)C, C8H15OPS:

Harmonic vibrations (cm^-1): 31, 41, 56, 59, 90, 144, 174, 181, 200, 217, 231, 247, 269, 273, 306, 319, 348, 375, 408, 569, 622, 690, 729, 737, 797, 812, 834, 885, 906, 922, 928, 967, 969, 970, 976, 1018, 1134, 1140, 1184, 1190, 1249, 1252, 1279, 1316, 1316, 1330, 1349, 1454, 1464, 1465, 1474, 1474, 1480, 1503, 1514, 1652, 1676, 3024, 3026, 3026, 3030, 3095, 3112, 3113, 3135, 3136, 3140, 3154, 3165, 3199, 3207, 3234
Zero-point energy: 562.2 kJ/mol
Entropy at 298.15 K (vibrations below 60 cm^-1 counted as 60): 514.8 J/(mol K)
Rotational constants (GHz): 1.444, 0.403, 0.351

FC(F)(F)c1coc(-c2ccccc2)n1, C10H6F3NO:

Harmonic vibrations (cm^-1): 32, 45, 86, 87, 147, 192, 265, 274, 397, 407, 412, 420, 494, 497, 555, 600, 625, 692, 703, 704, 738, 758, 794, 810, 864, 945, 948, 980, 997, 1012, 1017, 1045, 1084, 1106, 1145, 1154, 1176, 1199, 1203, 1208, 1291, 1321, 1352, 1374, 1400, 1485, 1525, 1604, 1638, 1655, 1662, 3187, 3197, 3205, 3213, 3216, 3310
Zero-point energy: 379.5 kJ/mol
Entropy at 298.15 K (vibrations below 60 cm^-1 counted as 60): 453.5 J/(mol K)
Rotational constants (GHz): 1.842, 0.278, 0.252